## Computed enthalpies of isomers (isolated molecules, 298.15 K)

### C8H6ClFO (±0.009 eV)

{"isomer": "Fc1ccc([C@H]2O[C@@H]2Cl)cc1", "enthalpy_above_the_lowest_of_these_ev": 0.000}
{"isomer": "Fc1ccc([C@H]2O[C@H]2Cl)cc1", "enthalpy_above_the_lowest_of_these_ev": 0.035}

### C12H17BrO (±0.03 eV)

{"isomer": "CC(C)CC[C@H](Br)Oc1ccccc1", "enthalpy_above_the_lowest_of_these_ev": 0.059}
{"isomer": "CC(C)(C)C[C@H](Br)Oc1ccccc1", "enthalpy_above_the_lowest_of_these_ev": 0.000}
{"isomer": "COC[C@H](Br)CCc1ccc(C)cc1", "enthalpy_above_the_lowest_of_these_ev": 0.279}
{"isomer": "CC(C)(C)c1cccc(Br)c1CCO", "enthalpy_above_the_lowest_of_these_ev": 0.184}
{"isomer": "COC[C@H](Br)CCCc1ccccc1", "enthalpy_above_the_lowest_of_these_ev": 0.368}
{"isomer": "CO[C@H](c1cccc(Br)c1)C(C)(C)C", "enthalpy_above_the_lowest_of_these_ev": 0.200}

### C15H30N4O (±0.013 eV)

{"isomer": "CC(=O)NCN(CNN)[C@H]1CCC[C@@H]2CCC[C@@H]2CC1", "enthalpy_above_the_lowest_of_these_ev": 0.148}
{"isomer": "CC(=O)NCN(CNN)[C@H]1CCC[C@H]2CCC[C@@H]2CC1", "enthalpy_above_the_lowest_of_these_ev": 0.013}
{"isomer": "CC(=O)NCN(CNN)[C@H]1CCC[C@@H]2CCC[C@H]2CC1", "enthalpy_above_the_lowest_of_these_ev": 0.000}
{"isomer": "CC(=O)NCN(CNN)[C@H]1CCC[C@H]2CCC[C@H]2CC1", "enthalpy_above_the_lowest_of_these_ev": 0.097}

### C6H11N (±0.014 eV)

{"isomer": "C=CC/C(C)=N/C", "enthalpy_above_the_lowest_of_these_ev": 0.210}
{"isomer": "C=CCC/C=N/C", "enthalpy_above_the_lowest_of_these_ev": 0.298}
{"isomer": "C=C(C)/C(C)=N/C", "enthalpy_above_the_lowest_of_these_ev": 0.000}
{"isomer": "CC#CCCCN", "enthalpy_above_the_lowest_of_these_ev": 0.739}
{"isomer": "C/N=C(\\C)C1CC1", "enthalpy_above_the_lowest_of_these_ev": 0.427}

### C6H9FN2 (±0.008 eV)

{"isomer": "CN(/C=C/CF)CC#N", "enthalpy_above_the_lowest_of_these_ev": 0.000}
{"isomer": "CN(/C=C\\CF)CC#N", "enthalpy_above_the_lowest_of_these_ev": 0.145}

### C12H15F2N5OS (±0.013 eV)

{"isomer": "CS[C@H]1CN[C@@](OCc2ncnc3[nH]ncc23)(C(F)F)C1", "enthalpy_above_the_lowest_of_these_ev": 0.014}
{"isomer": "CS[C@H]1CN[C@](OCc2ncnc3[nH]ncc23)(C(F)F)C1", "enthalpy_above_the_lowest_of_these_ev": 0.000}

### C11H19N5O4S (±0.04 eV)

{"isomer": "Cc1coc(NN)c1NC[C@H]1N[C@@]2(S(C)(=O)=O)OCN[C@@H]12", "enthalpy_above_the_lowest_of_these_ev": 0.207}
{"isomer": "CC(C)(c1nnc(CCO)nc1/C=N/O)[C@H](N)S(C)(=O)=O", "enthalpy_above_the_lowest_of_these_ev": 0.000}

### C4H7ClO (±0.007 eV)

{"isomer": "OC[C@H]1C[C@H]1Cl", "enthalpy_above_the_lowest_of_these_ev": 0.000}
{"isomer": "OC[C@H]1C[C@@H]1Cl", "enthalpy_above_the_lowest_of_these_ev": 0.034}